# Computed geometry (gas phase, Å, at the energy minimum)

## O=[N+]([O-])c1ccc2cccc([N+](=O)[O-])c2c1, C10H6N2O4

Rotational constants (GHz): 0.880, 0.413, 0.286

22
C10H6N2O4
N 0.74 -2.26 -2.63
H -1.47 3.11 1.38
C 0.96 -1.58 1.02
C 0.61 -1.57 -1.33
O 1.31 -3.35 -2.62
C 0.01 -0.35 -1.32
C -0.14 0.32 -0.08
O -2.30 3.00 -0.90
H 1.32 -2.04 1.92
C -0.78 1.58 0.09
C -0.46 1.53 2.47
N -1.28 2.34 -1.06
H 1.57 -3.18 -0.28
O 0.28 -1.72 -3.62
H -0.59 2.00 3.43
H 0.55 -0.18 3.25
H -0.34 0.09 -2.24
C -0.96 2.17 1.32
C 1.10 -2.21 -0.19
O -0.64 2.29 -2.10
C 0.33 -0.31 1.11
C 0.17 0.32 2.37

## O=[N+]([O-])c1ccc2ccccc2c1, C10H7NO2

Rotational constants (GHz): 2.270, 0.499, 0.409

20
C10H7NO2
O 0.54 -3.79 1.97
C 0.66 -0.33 1.26
H -1.44 0.67 -2.70
C 0.53 1.97 0.38
C -0.89 1.03 -1.85
O 1.43 -2.16 3.09
H 1.08 2.32 1.24
H 0.34 3.89 -0.51
H -1.31 -1.64 -1.82
C 0.37 -1.66 1.10
H -0.92 3.06 -2.48
H -0.55 -3.22 -0.07
N 0.81 -2.61 2.14
C 0.11 2.84 -0.60
C -0.35 -2.16 -0.00
C -0.60 2.37 -1.72
C 0.24 0.58 0.27
C -0.48 0.11 -0.86
H 1.21 -0.00 2.13
C -0.76 -1.28 -0.96

## O=[N+]([O-])c1cccc2ccc(Cl)cc12, C10H6ClNO2

Rotational constants (GHz): 0.949, 0.481, 0.325

20
C10H6ClNO2
O 1.00 0.81 3.49
C 0.28 -0.19 0.19
C -1.33 1.41 -0.76
H -1.54 -0.41 -2.70
C 0.94 -1.44 0.10
N 1.35 0.45 2.37
H -0.36 -2.58 -2.82
C -0.64 0.18 -0.83
C 0.42 0.73 1.27
O 2.41 -0.09 2.11
H -1.69 3.19 0.36
H 1.64 -1.75 0.86
C -0.28 1.90 1.34
C -0.20 -1.90 -2.00
H -0.13 2.54 2.20
Cl 1.48 -3.80 -1.06
C 0.69 -2.26 -0.96
C -1.16 2.25 0.31
H -2.01 1.67 -1.56
C -0.85 -0.70 -1.92

## OCc1ccc2cccc(C(F)(F)F)c2c1, C12H9F3O

Rotational constants (GHz): 0.778, 0.408, 0.285

25
C12H9F3O
O 0.24 -4.09 0.95
C 0.37 0.00 2.15
H -0.69 -3.93 0.75
C -0.35 2.26 1.45
H 2.04 -3.36 0.47
H 0.98 -1.98 2.61
F -1.43 -0.00 -2.83
F -0.95 2.00 -3.44
H 0.41 0.35 3.17
C -0.02 0.92 1.13
C -0.78 2.71 -0.87
C 0.65 -1.74 0.50
C -0.56 1.00 -2.65
H -0.97 4.16 0.72
C -0.72 3.14 0.47
H -1.08 3.41 -1.64
C 0.27 -0.87 -0.50
C -0.47 1.42 -1.21
H 0.90 -3.35 -0.88
F 0.62 0.57 -3.12
C 1.00 -3.16 0.19
C 0.69 -1.29 1.84
C -0.07 0.48 -0.21
H 0.23 -1.23 -1.52
H -0.30 2.57 2.48